Bond dissociation enthalpy by substituent, calculated (isolated molecules, 298.15 K, machine-learned potential, ±0.5 kcal/mol)

substituent	molecule	product	bond dissociation enthalpy (kcal/mol)
tert-butyl	CC(C)(C)c1ccncc1CN	CC(C)(C)c1[c]cncc1CN + [H]	110.6
acetyl	CC(=O)c1ccncc1CN	CC(=O)c1[c]cncc1CN + [H]	111.7
dimethylamino	CN(C)c1ccncc1CN	CN(C)c1[c]cncc1CN + [H]	112.3
ethyl	CCc1ccncc1CN	CCc1[c]cncc1CN + [H]	112.8
aminomethyl	NCc1ccncc1CN	NCc1[c]cncc1CN + [H]	112.8
H	NCc1cccnc1	NCc1c[c]cnc1 + [H]	112.8
methoxy	COc1ccncc1CN	COc1[c]cncc1CN + [H]	112.8
formyl	NCc1cnccc1C=O	NCc1cnc[c]c1C=O + [H]	112.9
benzyl	NCc1cnccc1Cc1ccccc1	NCc1cnc[c]c1Cc1ccccc1 + [H]	112.9
hydroxymethyl	NCc1cnccc1CO	NCc1cnc[c]c1CO + [H]	113.2
amino	NCc1cnccc1N	NCc1cnc[c]c1N + [H]	113.5
mercapto	NCc1cnccc1S	NCc1cnc[c]c1S + [H]	113.8
bromo	NCc1cnccc1Br	NCc1cnc[c]c1Br + [H]	114.2
ethynyl	C#Cc1ccncc1CN	C#Cc1[c]cncc1CN + [H]	114.2
carbamoyl	NCc1cnccc1C(N)=O	NCc1cnc[c]c1C(N)=O + [H]	114.2
methylsulfonyl	CS(=O)(=O)c1ccncc1CN	CS(=O)(=O)c1[c]cncc1CN + [H]	114.5
chloro	NCc1cnccc1Cl	NCc1cnc[c]c1Cl + [H]	114.7
acetoxy	CC(=O)Oc1ccncc1CN	CC(=O)Oc1[c]cncc1CN + [H]	114.9
carboxy	NCc1cnccc1C(=O)O	NCc1cnc[c]c1C(=O)O + [H]	115.4
fluoro	NCc1cnccc1F	NCc1cnc[c]c1F + [H]	115.5

substituent	molecule	product	bond dissociation enthalpy (kcal/mol)
amino	CC(=O)CNC(=O)CN	CC(=O)CNC(=O)[CH]N + [H]	82.4
4-methoxyphenyl	COc1ccc(CC(=O)NCC(C)=O)cc1	COc1ccc([CH]C(=O)NCC(C)=O)cc1 + [H]	84.5
phenyl	CC(=O)CNC(=O)Cc1ccccc1	CC(=O)CNC(=O)[CH]c1ccccc1 + [H]	85.0
acetamido	CC(=O)CNC(=O)CNC(C)=O	CC(=O)CNC(=O)[CH]NC(C)=O + [H]	85.4
ethynyl	C#CCC(=O)NCC(C)=O	C#C[CH]C(=O)NCC(C)=O + [H]	86.6
dimethylamino	CC(=O)CNC(=O)CN(C)C	CC(=O)CNC(=O)[CH]N(C)C + [H]	89.0
methylthio	CSCC(=O)NCC(C)=O	CS[CH]C(=O)NCC(C)=O + [H]	89.3
cyclopropyl	CC(=O)CNC(=O)CC1CC1	CC(=O)CNC(=O)[CH]C1CC1 + [H]	90.7
acetyl	CC(=O)CNC(=O)CC(C)=O	CC(=O)[CH]C(=O)NCC(C)=O + [H]	91.5
carboxy	CC(=O)CNC(=O)CC(=O)O	CC(=O)CNC(=O)[CH]C(=O)O + [H]	92.8
carbamoyl	CC(=O)CNC(=O)CC(N)=O	CC(=O)CNC(=O)[CH]C(N)=O + [H]	92.9
chloro	CC(=O)CNC(=O)CCl	CC(=O)CNC(=O)[CH]Cl + [H]	93.0
methyl	CCC(=O)NCC(C)=O	C[CH]C(=O)NCC(C)=O + [H]	93.4
benzyl	CC(=O)CNC(=O)CCc1ccccc1	CC(=O)CNC(=O)[CH]Cc1ccccc1 + [H]	93.5
trifluoromethoxy	CC(=O)CNC(=O)COC(F)(F)F	CC(=O)CNC(=O)[CH]OC(F)(F)F + [H]	94.2
tert-butyl	CC(=O)CNC(=O)CC(C)(C)C	CC(=O)CNC(=O)[CH]C(C)(C)C + [H]	95.1
fluoro	CC(=O)CNC(=O)CF	CC(=O)CNC(=O)[CH]F + [H]	95.3
aminomethyl	CC(=O)CNC(=O)CCN	CC(=O)CNC(=O)[CH]CN + [H]	96.9
H	CC(=O)CNC(C)=O	[CH2]C(=O)NCC(C)=O + [H]	98.5
trifluoromethyl	CC(=O)CNC(=O)CC(F)(F)F	CC(=O)CNC(=O)[CH]C(F)(F)F + [H]	100.9